Computed reaction energies (isolated molecules, 298.15 K, from a machine-learned potential, ±0.8 kcal/mol)

reaction: type, reaction enthalpy (kcal/mol), Gibbs energy of reaction (kcal/mol)
- CC(=O)NC1CCC(C=O)CC1CN + CO → COC(O)C1CCC(NC(C)=O)C(CN)C1: addition of methanol to the carbonyl group, -8.7, 3.3
- CC(=O)NC1CCC(C=O)CC1CN + C#N → CC(=O)NC1CCC(C(O)C#N)CC1CN: addition of hydrogen cyanide to the carbonyl group, -11.9, -0.9
- CC(=O)NC1CCC(C=O)CC1CN + NO → CC(=O)NC1CCC(C=NO)CC1CN + O: oxime formation, -11.1, -9.3
- CC(=O)NC1CCC(C=O)CC1CN + O → CC(=O)NC1CCC(C(O)O)CC1CN: hydration of the carbonyl group, -6.8, 4.5
- CC(=O)NC1CCC(C=O)CC1CN + OO → CC(=O)NC1CCC(C(=O)O)CC1CN + O: oxidation of the C(=O)-H group with hydrogen peroxide, -86.2, -84.6
- CC(=O)NC1CCC(C=O)CC1CN + C → CC(=O)NC1CCC(C=O)CC1C + CN: exchange of groups with methane, 7.0, 3.9
- CC(=O)NC1CCC(C=O)CC1CN + CN → CN=CC1CCC(NC(C)=O)C(CN)C1 + O: imine formation with methylamine, -4.7, -3.4
- CC(=O)NC1CCC(C=O)CC1CN + O → CC(=O)O + NCC1CC(C=O)CCC1N: hydrolysis of the C(=O)-N bond, 8.4, 6.5